# Computed conformers (isolated molecules, atoms numbered as in the SMILES, hydrogens last, machine-learned potential, ±0.004 eV)

## CC(C)C1COOC1

conformer: shape | ΔE (eV)
1: C1-C2-C4-C5 -180° | 0.000
2: C1-C2-C4-C5 -75° | 0.046

## CP(C)C1COOC1

1: C1-P2-C4-C5 77° | 0.000
2: C1-P2-C4-C5 177° | 0.020
3: C1-P2-C4-C5 -50° | 0.033

## CSC1COOC1

1: C1-S2-C3-C4 -51° | 0.000
2: C1-S2-C3-C4 171° | 0.009

## Clc1ccc(C2COOC2)cc1

1: C4-C5-C6-C7 53° | 0.000
2: C4-C5-C6-C7 -157° | 0.108

## FC(F)(F)c1ccc(C2COOC2)cc1

1: F1-C2-C5-C6 -32°; C7-C8-C9-C10 -61° | 0.000
2: F1-C2-C5-C6 157°; C7-C8-C9-C10 -26° | 0.110

## Fc1ccc(C2COOC2)cc1

1: C4-C5-C6-C7 60° | 0.000
2: C4-C5-C6-C7 158° | 0.108